**Reaction enthalpies from bond strengths (calculated, isolated molecules, 298.15 K, bond dissociation enthalpies in kJ/mol, machine-learned potential, ±2 kJ/mol)**

CSCOC(=O)c1cccc(O)c1 + Cl → CSC(Cl)OC(=O)c1cccc(O)c1 + [H][H]: ΔH 70.4 kJ/mol
  broken: C-H in CSCOC(=O)c1cccc(O)c1 394.5, Cl-H in Cl 431.1
  formed: C-Cl in CSC(Cl)OC(=O)c1cccc(O)c1 319.8, H-H in [H][H] 435.4

CSCOC(=O)c1cccc(S)c1 + F → O=C(OCF)c1cccc(S)c1 + CS: ΔH 29.8 kJ/mol
  broken: C-S in CSCOC(=O)c1cccc(S)c1 299.0, F-H in F 570.3
  formed: C-F in O=C(OCF)c1cccc(S)c1 479.2, S-H in CS 360.3

CSc1cccc(C(=O)OCC2CC2)c1 + Cl → ClC1CC1 + COC(=O)c1cccc(SC)c1: ΔH 45.2 kJ/mol
  broken: C-C in CSc1cccc(C(=O)OCC2CC2)c1 412.7, Cl-H in Cl 431.1
  formed: C-Cl in ClC1CC1 383.8, C-H in COC(=O)c1cccc(SC)c1 414.8